A distorted molecule: calculated positions (Å), relaxed positions (Å), forces (eV/Å, ±0.009) and work on the way back, half of force times distance (eV); atoms in the order of the SMILES, hydrogens last

# C#CCCC(=O)C[SiH3]

atom  x (Å)   y (Å)   z (Å)   x0 (Å)  y0 (Å)  z0 (Å)  Fx (eV/Å)  Fy (eV/Å)  Fz (eV/Å)  work (eV)
C1    3.362   -1.461  -1.775  3.365   -1.520  -1.773  -2.431     0.571      2.594      -0.018
C2    2.546   -1.322  -0.888  2.544   -1.407  -0.897  3.451      -1.022     -3.440     0.055
C3    1.603   -1.230  0.090   1.538   -1.236  0.148   -2.699     -2.635     2.559      0.170
C4    0.825   -0.027  -0.026  0.735   0.043   -0.050  -2.937     4.528      -2.346     0.319
C5    -0.298  0.134   1.019   -0.313  0.242   1.023   -0.656     6.336      -5.080     0.337
O6    -0.471  -0.489  1.946   -0.408  -0.510  1.970   -0.106     -5.191     5.797      0.121
C7    -1.444  1.367   0.865   -1.254  1.397   0.833   5.838      1.972      2.103      0.551
Si8   -2.778  0.777   -0.064  -2.817  0.853   -0.068  -3.156     1.858      1.232      0.130
H9    4.045   -1.689  -2.473  4.093   -1.633  -2.536  1.916      -0.427     -2.009     0.097
H10   2.006   -1.273  1.064   2.018   -1.217  1.126   1.015      0.240      1.235      0.051
H11   0.950   -2.171  0.186   0.865   -2.093  0.156   0.558      1.240      -0.755     0.036
H12   0.269   0.112   -1.064  0.242   0.047   -1.026  0.927      -0.792     1.768      0.047
H13   1.447   0.956   -0.117  1.393   0.915   -0.046  -0.794     -1.674     0.782      0.084
H14   -1.611  1.816   1.932   -1.547  1.779   1.810   0.050      -1.343     -1.880     0.141
H15   -0.898  2.227   0.345   -0.786  2.197   0.255   -0.789     -1.002     0.268      -0.041
H16   -2.343  0.357   -1.274  -2.451  0.267   -1.373  0.748      -1.236     -2.615     0.145
H17   -3.621  1.998   -0.194  -3.681  2.027   -0.289  -0.279     -0.316     -0.377     0.022
H18   -3.464  -0.118  0.803   -3.531  -0.152  0.737   -0.658     -1.106     0.166      0.035

Sum of the work: 2.280 eV. Energy above the relaxed shape: 2.293 eV